**Computed geometry and vibrations of CC(=O)Nc1cnncc1C[C@@H](Cl)/C=N\O, C9H11ClN4O2 (gas phase, Å, at the energy minimum)**

Vibrational wavenumbers, cm⁻¹: 19, 51, 70, 84, 98, 102, 112, 144, 188, 200, 243, 255, 305, 331, 350, 391, 435, 455, 490, 537, 558, 579, 592, 616, 652, 698, 704, 781, 788, 826, 871, 888, 905, 940, 954, 968, 969, 993, 1013, 1050, 1062, 1120, 1177, 1186, 1228, 1258, 1263, 1282, 1301, 1324, 1328, 1358, 1370, 1396, 1402, 1479, 1487, 1494, 1502, 1541, 1605, 1645, 1700, 1784, 3046, 3060, 3104, 3108, 3120, 3174, 3181, 3202, 3260, 3596, 3828
Zero-point energy: 128.9 kcal/mol
Entropy at 298.15 K (vibrations below 60 cm^-1 counted as 60): 526.2 J/(mol K)
Rotational constants (GHz): 0.573, 0.437, 0.270

27
CC(=O)Nc1cnncc1C[C@@H](Cl)/C=N\O
C -1.691 0.388 2.392
Cl -3.060 -2.175 0.575
C -1.344 -1.258 -1.249
H 1.292 -2.033 -2.365
H 1.943 0.743 -2.733
C 2.567 1.001 -1.877
O 1.666 2.870 -0.685
H -1.019 -3.046 -0.161
H 1.066 -0.190 -0.363
H -0.698 -2.023 2.059
C -0.372 2.357 1.247
C -1.361 -2.033 0.038
N -1.312 2.625 2.145
C -0.734 0.013 1.450
O 0.705 -2.010 -1.605
H 0.548 -1.627 0.899
H 3.331 1.701 -2.195
H -2.205 -0.670 -1.535
N -1.983 1.636 2.733
H 0.133 3.209 0.826
H 3.031 0.092 -1.498
N -0.384 -1.250 -2.088
C 1.706 1.669 -0.833
H -2.262 -0.374 2.908
C -0.030 1.052 0.847
C -0.495 -1.442 1.160
N 0.963 0.774 -0.090